**Computed isomers (isolated molecules, 298.15 K)**

**C7H7F3O2S (±0.2 kcal/mol)**

isomer: enthalpy above the lowest of these (kcal/mol)
- C=C[C@@H](C=O)S/C=C\OC(F)(F)F: 0.0
- C=C[C@@H](C=O)S/C=C/OC(F)(F)F: 0.4

**C9H17NO2S (±0.2 kcal/mol)**

- C[C@@H]1CCN[C@@H]2[C@H]1C[C@H]2S(C)(=O)=O: 0.0
- C[C@@H]1CCN[C@H]2[C@@H]1C[C@@H]2S(C)(=O)=O: 0.3
- C[C@@H]1CCN[C@@H]2[C@H]1C[C@@H]2S(C)(=O)=O: 1.5
- C[C@@H]1CCN[C@@H]2[C@@H]1C[C@H]2S(C)(=O)=O: 7.5

**C12H21F2N3O3S3 (±0.3 kcal/mol)**

- NN[C@@]1(OCCC(F)F)SCS[C@@H]2SCC[C@@H](N)[C@@H](C(=O)O)[C@@H]21: 0.0
- NN[C@@]1(OCCC(F)F)SCS[C@@H]2SCC[C@@H](N)[C@@H](C(=O)O)[C@H]21: 2.0
- NN[C@@]1(OCCC(F)F)SCS[C@@H]2SCC[C@H](N)[C@H](C(=O)O)[C@H]21: 6.4
- NN[C@@]1(OCCC(F)F)SCS[C@@H]2SCC[C@H](N)[C@H](C(=O)O)[C@@H]21: 8.9

**C7H15OP (±0.19 kcal/mol)**

- CP(C)C/C=C/CCO: 0.0
- CP(C)C/C=C\CCO: 0.3

**C13H18S (±0.6 kcal/mol)**

- CS[C@@H]1CCCC[C@H]1c1ccccc1: 0.0
- CS[C@@H]1CCC[C@H](c2ccccc2)C1: 0.1
- CS[C@@H]1CC[C@H](c2ccc(C)cc2)C1: 3.5

**C21H31N3 (±0.3 kcal/mol)**

- C=C[C@@H]1CNC[C@@H]2CC[C@@H](/N=N/c3ccccc3C(C)C)C[C@@H]2C1: 0.0
- C=C[C@@H]1CNC[C@H]2CC[C@@H](/N=N/c3ccccc3C(C)C)C[C@H]2C1: 2.6
- C=C[C@@H]1CNC[C@H]2CC[C@@H](/N=N\c3ccccc3C(C)C)C[C@@H]2C1: 7.1